## Reaction enthalpies from bond strengths (computed, isolated molecules, 298.15 K, bond dissociation enthalpies in kJ/mol, ±2 kJ/mol)

NC(=O)c1cc(S)[nH]n1 + C (methane) → CSc1cc(C(N)=O)n[nH]1 + [H][H] (hydrogen); broken S-H in NC(=O)c1cc(S)[nH]n1 322.0, C-H in C (methane) 438.0; formed S-C in CSc1cc(C(N)=O)n[nH]1 265.9, H-H in [H][H] (hydrogen) 435.4; ΔH 760.0 - 701.3 = 58.7 kJ/mol